Geometry (calculated, gas phase, Å, at the energy minimum):

33
C11H18N4
C -1.114 1.721 -0.721
H -0.289 -4.595 2.917
H -2.903 -2.521 -1.006
H -1.962 1.290 -0.186
C 0.067 -0.774 -0.725
C 2.018 2.213 0.699
H -1.504 2.127 -1.657
H 1.724 2.254 1.752
H -0.624 2.616 1.190
H 2.609 0.642 -0.685
C -0.040 0.705 -0.995
C -0.649 -2.751 0.551
C -2.028 -1.986 -1.373
H -1.489 -2.639 -2.058
N -0.292 -4.119 2.031
H 2.739 0.196 1.012
N 0.346 -4.592 0.981
C 0.718 0.215 0.201
C 2.122 0.733 0.289
H -2.360 -1.106 -1.921
H -1.684 -0.944 0.478
H 0.697 -1.323 -1.417
C -1.118 -1.564 -0.220
H 1.263 3.057 -1.161
C -0.479 2.847 0.131
H 0.161 0.327 1.128
H 1.231 4.125 0.214
C 1.030 3.096 -0.094
N -0.931 -2.976 1.828
N 0.129 -3.729 0.022
H 0.622 1.007 -1.797
H -1.019 3.778 -0.050
H 3.008 2.671 0.642
SMILES: C[C@@H](c1nn[nH]n1)C1[C@H]2CCCCC[C@H]12

24
C8H11BrN2OS
O -0.719 1.175 -1.229
C -2.142 -2.738 0.525
C 1.860 0.366 1.017
C 2.109 -1.574 2.614
H -1.322 2.116 -3.599
C 0.038 0.570 -0.305
H 0.778 2.178 -2.234
H -3.179 -3.052 0.505
C 1.372 -0.797 1.570
H 1.518 -1.638 3.526
Br -1.112 -4.185 -0.281
H -0.050 3.112 -0.992
N 0.176 -1.289 1.169
H -1.766 -2.633 1.535
N 1.188 1.061 0.074
H -0.845 3.786 -3.268
H 2.814 0.771 1.323
S -2.038 -1.194 -0.348
H 2.290 -2.590 2.267
C -1.195 2.860 -2.815
H -2.161 3.045 -2.352
C -0.481 -0.630 0.247
C -0.195 2.387 -1.792
H 3.062 -1.106 2.847
SMILES: CCOc1ncc(C)nc1SCBr

52
C14H31Cl2NO2Si2
H 0.040 -0.424 -0.467
H 2.397 2.065 0.930
H 5.026 -1.876 1.599
H 1.040 -2.166 -1.196
Si 2.892 -1.535 0.377
Si 0.682 0.439 1.785
H 0.478 3.775 -2.541
H -3.649 0.893 -0.290
C -2.661 -0.986 -0.445
C -0.506 0.154 0.287
C -0.323 0.485 3.362
Cl -1.766 2.551 0.749
H 4.073 -0.459 -1.507
H -5.737 -0.201 -1.393
C 0.100 2.123 -1.224
C 1.660 2.035 1.733
H -3.333 -0.300 -3.071
H 4.128 0.576 -0.082
H 2.661 0.494 -1.060
C 1.863 -2.675 -0.694
N -5.168 -0.573 -2.141
C -3.090 0.335 -1.052
H 0.862 2.422 -0.513
H -1.704 -2.554 -1.039
C 4.381 -2.496 0.975
O -1.957 1.094 -1.446
C 3.489 -0.095 -0.660
C -0.371 3.323 -2.030
H 1.462 -1.828 2.324
H 2.493 -3.121 -1.466
Cl -1.193 -2.280 1.385
H 2.208 2.093 2.677
O -2.061 -1.764 -1.457
H -2.265 -0.202 1.506
H 0.357 0.633 4.203
H 4.978 -2.863 0.139
H -4.181 1.184 -2.664
H -1.033 1.312 3.357
C 1.934 -0.949 1.878
H -0.867 -0.443 3.540
H 2.680 -0.605 2.606
C -3.939 0.183 -2.308
H 1.438 -3.486 -0.100
H -1.105 3.029 -2.776
H -0.819 4.076 -1.384
H -3.545 -1.489 -0.039
C -1.711 -0.689 0.704
C -1.007 1.389 -0.485
H 4.075 -3.358 1.570
H -4.972 -1.542 -1.931
H 0.542 1.380 -1.893
H 1.025 2.917 1.665
SMILES: CC[C@@]1(Cl)O[C@@H](CN)[C@@H](O)[C@@H](Cl)[C@@H]1[Si](C)(C)C[Si](C)(C)C